Calculated enthalpies of homolysis of C=C=CCC=C (isolated molecules, 298.15 K, ±1.8 kJ/mol)

bond: radicals formed; enthalpy of homolysis (kJ/mol)
C-H: [CH]=CCC=C=C + [H]; 465.3
C-H: C=[C]CC=C=C + [H]; 451.6
C-H: [CH]=C=CCC=C + [H]; 376.9
C-H: C=C=[C]CC=C + [H]; 368.5
C-C: [CH2]C=C=C + [CH]=C; 365.7
C-H: C=C=C[CH]C=C + [H]; 320.1
C-C: [CH]=C=C + [CH2]C=C; 270.7